Conformers, calculated (gas phase, atoms numbered as in the SMILES, hydrogens last, ±0.1 kcal/mol)

CC(=O)O[C@@H]1CCCC1=O

| conformer | shape | energy above the lowest (kcal/mol) |
| --- | --- | --- |
| 1 | C1-C2-O4-C5 178°; C2-O4-C5-C6 71° | 0.00 |
| 2 | C1-C2-O4-C5 -174°; C2-O4-C5-C6 -156° | 0.40 |
| 3 | C1-C2-O4-C5 178°; C2-O4-C5-C6 69° | 1.24 |
| 4 | C1-C2-O4-C5 -179°; C2-O4-C5-C6 -85° | 1.57 |

CC(C)(C)[C@@H]1CC[C@@H](B(O)O)C1=O

| conformer | shape | energy above the lowest (kcal/mol) |
| --- | --- | --- |
| 1 | C1-C2-C5-C6 72°; C7-C8-B9-O10 151°; C8-B9-O10-H29 -4°; C8-B9-O11-H30 -179°; hydrogen bond O10-H···O13 1.94 Å | 0.00 |
| 2 | C1-C2-C5-C6 55°; C7-C8-B9-O10 157°; C8-B9-O10-H29 -5°; C8-B9-O11-H30 -178°; hydrogen bond O10-H···O13 1.99 Å | 2.00 |
| 3 | C1-C2-C5-C6 72°; C7-C8-B9-O10 153°; C8-B9-O10-H29 -5°; C8-B9-O11-H30 1°; hydrogen bond O10-H···O13 1.96 Å | 2.80 |
| 4 | C1-C2-C5-C6 71°; C7-C8-B9-O10 -137°; C8-B9-O10-H29 -176°; C8-B9-O11-H30 177° | 7.66 |

CC(C)(C)[C@@H]1CC[C@H](C(=O)O)C1=O

| conformer | shape | energy above the lowest (kcal/mol) |
| --- | --- | --- |
| 1 | C1-C2-C5-C6 -51°; C7-C8-C9-O10 15°; C8-C9-O11-H29 11°; hydrogen bond O11-H···O13 1.92 Å | 0.00 |
| 2 | C1-C2-C5-C6 72°; C7-C8-C9-O10 -22°; C8-C9-O11-H29 176° | 0.49 |
| 3 | C1-C2-C5-C6 56°; C7-C8-C9-O10 19°; C8-C9-O11-H29 11°; hydrogen bond O11-H···O13 1.84 Å | 0.90 |
| 4 | C1-C2-C5-C6 -168°; C7-C8-C9-O10 122°; C8-C9-O11-H29 -179° | 1.60 |
| 5 | C1-C2-C5-C6 -64°; C7-C8-C9-O10 125°; C8-C9-O11-H29 -178° | 2.53 |

CC(C)(C)[C@@H]1CC[C@H](C(F)(F)F)C1=O

| conformer | shape | energy above the lowest (kcal/mol) |
| --- | --- | --- |
| 1 | C1-C2-C5-C6 -49°; C7-C8-C9-F10 -59° | 0.00 |
| 2 | C1-C2-C5-C6 56°; C7-C8-C9-F10 174° | 1.16 |

CC(C)(C)[C@@H]1CC[C@H](C(F)F)C1=O

| conformer | shape | energy above the lowest (kcal/mol) |
| --- | --- | --- |
| 1 | C1-C2-C5-C6 -49°; C7-C8-C9-F10 66° | 0.00 |
| 2 | C1-C2-C5-C6 -64°; C7-C8-C9-F10 -52° | 1.16 |
| 3 | C1-C2-C5-C6 71°; C7-C8-C9-F10 180° | 2.61 |
| 4 | C1-C2-C5-C6 -63°; C7-C8-C9-F10 47° | 3.41 |
| 5 | C1-C2-C5-C6 56°; C7-C8-C9-F10 173° | 4.33 |

CC(C)(C)[C@@H]1CC[C@@H](C2CC2)C1=O

| conformer | shape | energy above the lowest (kcal/mol) |
| --- | --- | --- |
| 1 | C1-C2-C5-C6 -167°; C7-C8-C9-C10 -155° | 0.00 |
| 2 | C1-C2-C5-C6 -49°; C7-C8-C9-C10 -32° | 0.26 |
| 3 | C1-C2-C5-C6 -167°; C7-C8-C9-C10 161° | 0.45 |
| 4 | C1-C2-C5-C6 -180°; C7-C8-C9-C10 -93° | 2.12 |
| 5 | C1-C2-C5-C6 179°; C7-C8-C9-C10 161° | 2.14 |